## Enthalpies of isomers, calculated (isolated molecules, 298.15 K)

### C5H7F3O3 (±0.2 kcal/mol)

| isomer | relative enthalpy (kcal/mol) |
| --- | --- |
| O=C[C@@H](O)[C@@H](O)CC(F)(F)F | 0.0 |
| O=C[C@@H](O)[C@H](O)CC(F)(F)F | 0.6 |

### C10H24N3PS (±0.7 kcal/mol)

| isomer | relative enthalpy (kcal/mol) |
| --- | --- |
| C[P@@](CN)[C@@H]1C[C@@H](N)CCC[C@@H](CN)S1 | 0.0 |
| CN[C@@H]1CCC[C@@H]([P@@](C)CNN)CSC1 | 30.9 |